Calculated proton affinities (gas phase, 298.15 K, from a machine-learned potential, ±2 kJ/mol)

**N#CCNC(=O)C(N)O**

ion formed,atom,proton affinity (kJ/mol)
N#CCNC(=O)C([NH3+])O,N,865.8
N#CCNC(=[OH+])C(N)O,O,860.0

**CNC1CCC1N(C)C**

ion formed,atom,proton affinity (kJ/mol)
CNC1CCC1[NH+](C)C,N,988.7
C[NH2+]C1CCC1N(C)C,N,975.2

**NC(=O)c1cc(O)c(Br)o1**

ion formed,atom,proton affinity (kJ/mol)
NC(=[OH+])c1cc(O)c(Br)o1,O,878.9
NC(=O)c1cc([OH2+])c(Br)o1,O,697.9